# Calculated molecules in contact (isolated molecules, best geometry found, against the relaxed molecules far apart, ±0.1 kcal/mol)

pair,binding energy (kcal/mol),closest contact
CCC#[N+][O-] with acetylene (C#C),4.0,O···H 2.28 Å
CC(=O)NCS with acetonitrile (CC#N),6.8,H···N 2.29 Å
C#CC[C@@H]1CS1 with methanethiol (CS),3.9,H···H 2.59 Å
CCC(C)(C)[SiH3] with methane (C),1.2,H···H 2.67 Å
N/N=C/C=O with N-methylacetamide (CNC(C)=O),9.4,H···O 1.93 Å
CSCSC with methanethiol (CS),2.3,H···H 2.49 Å